**Geometry (computed, isolated molecules, Å, at the energy minimum)**

28
C9H13NO3S2
H -0.205 0.388 -1.749
S 1.796 1.488 0.482
H -1.276 -0.993 -1.623
C -0.913 1.563 1.131
C -0.684 -1.691 1.047
H 2.954 -0.385 0.151
H 3.302 0.355 1.662
O 1.678 1.718 -0.928
S -2.010 -0.907 2.044
C -0.475 -0.411 0.231
H 0.595 0.265 2.029
O 2.086 -1.043 -1.490
H 2.117 -0.133 -1.810
C -0.325 -0.583 -1.267
C -1.766 0.355 0.718
H -0.918 2.308 0.335
C -3.840 0.756 -0.877
N 3.042 0.469 0.695
H 0.638 -1.730 -2.792
H -4.670 0.923 -1.518
H -1.079 -2.515 0.455
O 1.993 2.578 1.381
H -1.121 2.032 2.087
H 0.174 -2.026 1.627
C -2.905 0.568 -0.137
H 0.706 -2.482 -1.203
C 0.333 0.662 1.049
C 0.772 -1.529 -1.727

Structure: C#C[C@]12C[C@H](S(N)(=O)=O)[C@@]1(CCO)CS2

28
C9H13NO3S2
H -1.084 0.326 -2.679
H -2.441 -0.054 1.370
C 1.675 -1.084 0.320
H -1.135 0.585 2.421
H 2.709 -1.079 0.645
H -2.899 -0.128 -0.592
C 1.185 -0.375 2.562
H 2.215 0.678 4.287
H 0.784 3.203 -1.854
S 1.313 1.083 -1.540
C -2.154 -0.497 -1.293
H 1.391 1.060 0.742
H -0.254 -1.445 -1.334
C 1.010 0.327 0.035
O 2.660 1.558 -1.537
H -1.371 -2.090 -0.148
C -1.400 -0.145 1.663
N 0.349 2.394 -1.436
S -0.940 -1.865 2.295
C 1.743 0.186 3.474
C -0.985 -1.167 -0.579
C -0.337 -0.328 0.548
H -2.642 -1.255 -1.911
O 0.897 0.195 -2.592
H -0.604 2.202 -1.727
H 1.518 -1.778 -0.498
C 0.595 -1.128 1.455
O -1.797 0.618 -2.098

Structure: C#C[C@]12C[C@@H](S(N)(=O)=O)[C@]1(CCO)CS2

28
C9H13NO3S2
H 3.318 -2.331 -0.872
O -1.764 0.339 -2.421
H -0.005 1.388 -2.160
C 0.868 -0.237 0.056
N 2.882 -1.472 -1.174
H 1.217 -1.523 1.825
C -1.121 1.397 -0.313
C -1.639 -1.060 0.302
H -0.525 3.130 3.924
C -0.413 1.246 2.666
H -0.526 2.231 0.074
H -1.485 2.338 -2.202
S 1.248 -1.565 -1.046
H 1.406 0.627 -0.333
C -0.323 0.062 1.852
H 1.913 0.116 1.988
C -1.049 1.410 -1.833
O 0.686 -1.228 -2.324
H -1.323 -1.963 -0.210
C -0.465 2.252 3.330
H 3.172 -1.186 -2.098
C -0.628 0.109 0.307
H -2.150 1.563 0.010
H -2.617 -0.757 -0.056
H -1.135 -0.374 -2.568
S -1.590 -1.228 2.132
O 0.941 -2.809 -0.417
C 1.107 -0.475 1.561

Structure: C#C[C@]12C[C@@H](S(N)(=O)=O)[C@@]1(CCO)CS2

19
C6H9NO3
H -1.988 3.433 1.423
H 0.502 1.501 -1.257
H -1.398 0.082 1.359
H -0.752 -1.693 -1.027
C -1.113 2.033 0.558
C 1.252 0.254 0.868
H 1.610 -1.736 -1.828
C 1.348 -2.164 -0.864
O 0.514 0.542 -1.375
O -0.359 2.778 -0.021
C 0.185 -0.025 -0.131
H -1.923 0.291 -0.311
H -0.209 -1.986 0.624
N 2.059 0.457 1.671
H 1.215 -3.237 -0.987
O -2.055 2.469 1.403
H 2.180 -2.003 -0.179
C -1.136 0.537 0.405
C 0.071 -1.535 -0.329

Structure: CC[C@](O)(C#N)CC(=O)O

42
C13H26N2Si
H -2.736 -2.257 0.821
C 0.893 -1.770 1.692
H 2.072 1.945 -2.910
H 0.488 1.195 -3.124
H 1.438 -1.984 2.612
H 1.814 -1.529 -1.642
H 2.613 1.098 0.632
H -2.195 2.556 1.080
N -0.399 -0.061 0.486
H -0.359 -0.181 -1.554
N 2.747 -4.341 0.275
H 1.112 0.361 1.903
H -2.633 -0.600 -1.755
H 1.933 0.191 -2.975
H -3.898 0.415 -1.075
H 3.255 0.246 -0.782
H -2.424 1.153 -1.691
H 1.079 3.232 -1.042
C -2.545 1.648 1.572
C 0.375 -0.157 -0.746
H 3.179 1.999 -0.765
H -2.089 1.612 2.563
H 0.082 -2.494 1.600
H -2.487 -1.519 2.402
H -0.473 2.394 -1.120
C 1.105 -1.509 -0.814
H 2.683 -1.239 0.648
C 1.261 1.084 -1.095
C 1.449 1.100 -2.615
C 0.311 -0.364 1.717
H 0.427 2.432 0.395
Si -2.113 0.131 0.569
H -3.973 -1.207 1.516
C 0.529 2.359 -0.687
C -2.896 -1.349 1.404
C -2.816 0.290 -1.152
H -0.379 -0.272 2.557
H 0.359 -2.281 -1.013
H -3.624 1.732 1.712
C 2.653 1.095 -0.456
C 1.827 -1.895 0.487
C 2.353 -3.258 0.373

Structure: CC(C)(C)[C@H]1C[C@H](C#N)CCN1[Si](C)(C)C